Distorted molecules: calculated positions (Å) and forces (kcal/mol/Å, ±0.2); atoms in the order of the SMILES, hydrogens last

CC#CC/C(=N\C[SiH3])OC:

Energy above the relaxed shape: 32.6 kcal/mol

atom x y z Fx Fy Fz
C1 2.127 -2.671 1.343 -67.2 -43.3 -28.8
C2 0.890 -2.143 0.687 -90.6 36.2 -37.7
C3 -0.169 -1.666 0.177 107.9 -65.6 66.4
C4 -1.417 -1.189 -0.355 48.0 21.3 -85.9
C5 -1.098 0.223 -0.919 -31.4 -47.3 -78.2
N6 -0.829 1.288 -0.388 6.8 54.9 101.4
C7 -0.790 1.251 1.112 53.6 118.3 -41.9
Si8 1.019 1.707 1.581 18.8 -39.2 -50.1
O9 -1.216 0.269 -2.276 -10.8 -57.7 -0.7
C10 -1.006 1.478 -2.958 31.2 7.9 51.2
H11 1.848 -3.012 2.344 10.0 4.5 -3.1
H12 2.464 -3.536 0.732 1.4 13.3 13.1
H13 2.791 -1.891 1.306 46.6 35.6 8.6
H14 -2.158 -1.028 0.325 -46.9 -3.1 47.4
H15 -1.741 -1.834 -1.219 2.1 16.8 22.3
H16 -1.317 2.138 1.556 -3.9 -23.1 -14.4
H17 -0.990 0.392 1.583 -28.6 -75.4 35.2
H18 1.447 3.043 1.164 -4.8 6.0 -1.1
H19 1.973 0.687 0.771 -22.8 25.9 23.7
H20 1.251 1.569 2.986 2.0 -2.6 22.1
H21 -1.094 1.219 -3.975 -4.6 2.0 -26.2
H22 -1.721 2.196 -2.571 0.1 8.6 -9.7
H23 0.026 1.797 -2.679 -17.0 6.1 -13.4

COc1ccc([C@@H]2C[C@H]2[S@@](C)=O)cc1:

Energy above the relaxed shape: 230.4 kcal/mol

atom x y z Fx Fy Fz
C1 -1.455 3.614 -3.511 115.9 -28.2 -11.3
O2 -0.405 3.533 -2.452 -17.2 -13.0 14.8
C3 -0.428 2.457 -1.563 -300.8 -19.8 -271.5
C4 -1.581 1.257 -1.758 143.5 80.0 51.2
C5 -1.200 0.244 -0.870 -266.3 -56.2 -213.5
C6 -0.285 0.056 0.024 -33.9 -89.0 78.2
C7 -0.430 -1.069 0.960 7.2 -70.7 -54.9
C8 0.089 -1.085 2.309 206.9 303.1 -224.0
C9 1.069 -1.665 1.292 -110.4 -47.5 14.2
S10 1.021 -3.448 1.192 -91.6 -28.9 39.1
C11 2.197 -3.691 2.578 -72.2 83.6 -21.3
O12 -0.578 -3.991 1.743 116.7 44.7 -31.9
C13 0.384 1.124 0.077 210.6 154.5 114.5
C14 0.385 2.293 -0.702 143.8 -51.2 163.9
H15 -1.169 4.600 -3.899 -8.7 -13.7 -13.7
H16 -2.389 3.680 -3.086 -50.6 -10.1 17.2
H17 -1.184 2.705 -4.219 -29.2 48.1 25.6
H18 -2.176 1.365 -2.649 -12.5 -18.8 10.6
H19 -2.183 -0.631 -1.249 73.1 35.7 44.5
H20 -1.284 -1.876 0.663 56.3 45.2 17.7
H21 -0.273 -1.630 2.874 -138.4 -202.7 234.4
H22 0.518 0.060 2.485 -33.3 -71.8 17.2
H23 1.956 -1.326 0.870 25.2 30.2 -10.9
H24 2.283 -4.656 2.525 11.3 -130.0 21.6
H25 3.076 -3.290 2.242 51.8 32.8 -14.1
H26 1.761 -3.207 3.428 1.3 -5.2 13.0
H27 1.270 1.344 0.915 -49.9 -29.6 -38.1
H28 1.039 3.086 -0.698 51.5 28.3 27.3

CP(C)CC(=O)O/N=C\c1ccc(F)cc1:

Energy above the relaxed shape: 251.2 kcal/mol

atom x y z Fx Fy Fz
C1 -2.773 -0.877 3.230 60.9 -192.9 21.4
P2 -1.010 -1.052 2.937 9.6 2.4 -33.0
C3 -0.830 0.659 2.135 -23.2 -122.9 -115.3
C4 -0.909 -2.425 1.468 37.1 26.4 1.2
C5 -1.665 -1.842 0.304 238.0 48.0 21.4
O6 -2.741 -1.929 0.088 -224.4 -19.9 -50.0
O7 -0.737 -0.945 -0.467 -28.2 -37.4 10.5
N8 -1.339 -0.341 -1.775 -422.3 -363.1 337.3
C9 -0.572 0.214 -2.244 422.6 432.4 -323.2
C10 0.857 0.823 -2.120 -133.9 -277.0 203.2
C11 1.766 0.200 -1.301 -161.5 -99.7 92.8
C12 2.968 0.610 -1.105 177.9 -31.7 102.9
C13 3.446 1.516 -1.928 34.0 146.5 -135.4
F14 4.786 2.217 -1.907 -84.1 -57.4 7.5
C15 2.476 2.051 -3.001 246.0 87.3 2.7
C16 1.304 1.613 -2.900 -131.2 211.1 -257.1
H17 -2.982 -0.189 3.864 -23.5 97.8 104.8
H18 -3.174 -1.946 3.572 20.1 49.0 4.0
H19 -3.375 -0.789 2.486 -74.7 25.9 -127.1
H20 -0.731 1.144 2.935 -26.6 110.4 154.9
H21 0.218 0.660 2.071 40.3 2.1 -55.4
H22 -1.553 0.982 1.331 30.8 -6.7 22.1
H23 0.227 -2.642 1.185 -59.1 10.1 20.4
H24 -1.474 -3.301 1.831 12.7 7.6 -3.7
H25 -1.133 0.910 -3.013 28.4 -28.3 2.4
H26 1.264 -0.533 -0.509 34.8 32.0 -47.1
H27 3.709 0.149 -0.275 -45.4 25.5 -44.9
H28 2.738 2.875 -3.845 -3.3 -50.2 58.0
H29 0.455 2.138 -3.592 48.2 -27.1 24.7